Bond dissociation enthalpy by substituent, calculated (gas phase, 298.15 K, machine-learned potential, ±3 kJ/mol)

substituent: molecule; product; bond dissociation enthalpy (kJ/mol)
- hydroxymethyl: NC(C(=O)NCCO)c1ccccc1; [NH]C(C(=O)NCCO)c1ccccc1 + [H]; 420.0
- ethyl: CCCNC(=O)C(N)c1ccccc1; CCCNC(=O)C([NH])c1ccccc1 + [H]; 420.0
- methoxycarbonyl: COC(=O)CNC(=O)C(N)c1ccccc1; COC(=O)CNC(=O)C([NH])c1ccccc1 + [H]; 421.5
- phenyl: NC(C(=O)NCc1ccccc1)c1ccccc1; [NH]C(C(=O)NCc1ccccc1)c1ccccc1 + [H]; 422.1
- cyano: N#CCNC(=O)C(N)c1ccccc1; N#CCNC(=O)C([NH])c1ccccc1 + [H]; 423.3
- methylthio: CSCNC(=O)C(N)c1ccccc1; CSCNC(=O)C([NH])c1ccccc1 + [H]; 423.4
- fluoro: NC(C(=O)NCF)c1ccccc1; [NH]C(C(=O)NCF)c1ccccc1 + [H]; 423.8
- mercapto: NC(C(=O)NCS)c1ccccc1; [NH]C(C(=O)NCS)c1ccccc1 + [H]; 423.9
- tert-butyl: CC(C)(C)CNC(=O)C(N)c1ccccc1; CC(C)(C)CNC(=O)C([NH])c1ccccc1 + [H]; 424.4
- vinyl: C=CCNC(=O)C(N)c1ccccc1; C=CCNC(=O)C([NH])c1ccccc1 + [H]; 424.8
- formyl: NC(C(=O)NCC=O)c1ccccc1; [NH]C(C(=O)NCC=O)c1ccccc1 + [H]; 428.2
- methylsulfonyl: CS(=O)(=O)CNC(=O)C(N)c1ccccc1; CS(=O)(=O)CNC(=O)C([NH])c1ccccc1 + [H]; 433.7